Calculated conformers of CN(C)[C@@H](Cl)CP(C)C (gas phase, atoms numbered as in the SMILES, hydrogens last, ±0.1 kcal/mol)

conformer: shape | relative energy (kcal/mol)
1: C1-N2-C4-Cl5 69°; N2-C4-C6-P7 65°; C4-C6-P7-C8 -90° | 0.00
2: C1-N2-C4-Cl5 -68°; N2-C4-C6-P7 49°; C4-C6-P7-C8 162° | 0.10
3: C1-N2-C4-Cl5 -67°; N2-C4-C6-P7 165°; C4-C6-P7-C8 -160° | 1.09
4: C1-N2-C4-Cl5 -64°; N2-C4-C6-P7 65°; C4-C6-P7-C8 34° | 1.22
5: C1-N2-C4-Cl5 -66°; N2-C4-C6-P7 164°; C4-C6-P7-C8 -74° | 2.14